# Tautomeric equilibria (computed, gas phase, 298.15 K, ±0.014 to 0.03 eV)

tautomer A: tautomer B | ΔH (A to B) (eV) | ΔG (A to B) (eV) | B at equilibrium (%)
- COC(=O)CN=CSC: COC(O)=CN=CSC | 0.721 | 0.755 | <1
- CC(=O)OC(N)C(=O)OCC(N)=O: C=C(O)OC(N)C(=O)OCC(N)=O | 1.220 | 1.286 | <1
- CC(=O)OC(N)C(=O)OCC(N)=O: C=C(O)OC(N)=C(O)OCC(N)=O | 2.268 | 2.327 | <1
- CC(=O)OC(N)C(=O)OCC(N)=O: CC(=O)OC(N)=C(O)OCC(=N)O | 1.654 | 1.633 | <1
- CC(=O)OC(N)C(=O)OCC(N)=O: CC(=O)OC(=N)C(O)OCC(=N)O | 1.295 | 1.284 | <1
- CC(=O)CC(=CC(=O)O)C1CC1: C=C(O)CC(C=C(O)O)=C1CC1 | 1.845 | 1.875 | <1
- CC(=O)CC(=CC(=O)O)C1CC1: CC(O)=CC(=CC(=O)O)C1CC1 | 0.332 | 0.363 | <1
- CC(=O)CC(=CC(=O)O)C1CC1: C=C(O)CC(CC(=O)O)=C1CC1 | 0.920 | 0.937 | <1
- CC(=O)CC(=CC(=O)O)C1CC1: CC(O)=CC(CC(=O)O)=C1CC1 | 0.749 | 0.766 | <1
- CC(C)c1c(O)cccc1Br: CC(C)C1C(=O)C=CC=C1Br | 0.693 | 0.690 | <1
- Cc1cc(S)[nH]n1: Cc1cc(=S)[nH][nH]1 | 0.477 | 0.508 | <1
- Cc1cc(S)[nH]n1: CC1=NNC(=S)C1 | 0.272 | 0.299 | <1
- Cc1cc(S)[nH]n1: Cc1cc(S)n[nH]1 | 0.012 | -0.003 | 53
- Cc1cc(S)[nH]n1: CC1=NN=C(S)C1 | 0.691 | 0.707 | <1
- CC(=O)c1cccc(CCc2ccccc2)c1: C=C(O)c1cccc(CCc2ccccc2)c1 | 0.532 | 0.552 | <1